Geometry, calculated (isolated molecules, Å, at the energy minimum):

15
C3H7NO3S
O -2.5766 -0.2591 -0.4695
H 1.7606 0.1716 1.4180
C -0.0086 0.5427 0.2467
H -1.2369 1.1277 -1.1117
H 2.0117 0.6434 -1.8027
C -0.4225 -0.9170 0.1237
N -1.9084 -1.0574 0.1828
H 1.7325 1.7218 0.5772
H -0.5220 0.9761 1.1143
O -0.3057 1.2802 -0.9154
H -0.0339 -1.5303 0.9300
S 2.5098 -0.0898 -0.8014
H -0.1151 -1.3198 -0.8383
C 1.4856 0.6666 0.4879
O -2.3706 -1.9567 0.8584

Structure: O=[N+]([O-])C[C@H](O)CS

16
C3H6N2O5
H 2.0012 -0.4732 1.2056
H -1.2929 0.7464 1.4592
O 1.9901 1.1269 -2.3152
C 0.2489 -0.3908 0.4369
N -2.1668 -0.4238 -0.0332
H 0.3192 -1.3683 -0.0463
N 1.8143 0.4914 -1.2957
C -1.1435 -0.2394 1.0322
H -1.3009 -1.0188 1.7699
C 0.5109 0.6990 -0.5869
H -0.2425 0.7482 -1.3688
O -2.3178 -1.5571 -0.4615
H 0.5934 1.6720 -0.1056
O -2.7540 0.5706 -0.4334
O 1.1154 -0.2998 1.5407
O 2.6249 -0.2833 -0.7979

Structure: O=[N+]([O-])CC(O)C[N+](=O)[O-]

15
C3H6ClNO4
O 0.5305 -0.7809 1.0856
C -0.6273 -0.3628 0.3444
H -0.1603 1.6852 0.7471
C -0.3200 1.0502 -0.1259
O -0.6009 -2.6832 1.3630
C 0.9319 1.1454 -0.9759
O -1.4511 1.5637 -0.7889
H -1.5058 -0.3575 0.9839
H -1.4764 1.1703 -1.6679
H -0.7902 -1.0308 -0.4994
Cl 0.7304 0.2293 -2.4998
H 1.7929 0.7309 -0.4618
N 0.4259 -2.0925 1.5809
H 1.1144 2.1779 -1.2554
O 1.4062 -2.4451 2.1700

Structure: O=[N+]([O-])OC[C@H](O)CCl

12
C3H6Br2O
C 0.7813 -0.6807 -0.7787
H -1.0498 1.0008 1.6461
C 0.3587 0.4614 0.1228
H -0.5654 1.3600 -1.3202
H -1.6661 -0.2214 0.5052
Br -0.3161 -1.2765 2.3020
H 1.2296 0.7205 0.7285
H 0.9980 -1.5838 -0.2190
O 0.0365 1.6216 -0.6140
C -0.7963 0.1305 1.0520
H 1.6279 -0.3903 -1.3906
Br -0.6384 -1.1420 -2.0343

Structure: OC(CBr)CBr

15
C4H6F4O
H -0.7074 -1.8378 0.1456
H -0.4868 0.0316 -1.4675
O 1.2237 -1.1083 -1.2593
H 0.3088 1.8873 -0.0668
C -1.4379 -0.1334 1.1377
F -2.0409 -0.8934 2.0554
F -2.3741 0.2543 0.2623
C -0.3141 -0.8782 0.4739
F -1.0111 0.9737 1.7669
H 1.7676 0.9481 0.3644
C 0.9987 1.1123 -0.3896
H 0.4520 -1.0687 1.2241
C 0.2939 -0.1811 -0.7316
F 1.6312 1.5584 -1.5469
H 1.6964 -0.6647 -1.9686

Structure: O[C@H](CF)CC(F)(F)F